Enthalpies of isomers, calculated (isolated molecules, 298.15 K):

**C7H10N2O2 (±0.5 kcal/mol)**

isomer	ΔH relative to the lowest isomer listed (kcal/mol)
CN(C)c1cc([C@H]2CO2)no1	77.3
CCc1cc(OC(C)=O)[nH]n1	13.6
CC(C)c1cc(C(=O)O)[nH]n1	0.0
CCc1cc(NC(C)=O)no1	24.7
CC(C)c1cc(C(=O)O)n[nH]1	1.4
CCc1cc(NC(C)=O)on1	25.6

**C7H13N3 (±0.5 kcal/mol)**

isomer	ΔH relative to the lowest isomer listed (kcal/mol)
CC(C)(CC#N)[C@]1(N)CN1	34.8
C1N[C@H]2CC[C@@H]3CN[C@@]32N1	38.6
CC(C)c1c[nH]cc1NN	39.4
Cc1cnn(C(C)(C)C)n1	20.7
CC(C)(C)c1c[nH]c(N)n1	0.0
CNCCc1ncc(C)[nH]1	11.8
CC(C)(C)Cc1c[nH]nn1	26.8
Cc1[nH]nnc1C(C)(C)C	25.3

**C9H8F2O2 (±0.6 kcal/mol)**

isomer	ΔH relative to the lowest isomer listed (kcal/mol)
CC(=O)Oc1cccc(C(F)F)c1	13.9
O=C(O)[C@H](F)Cc1ccc(F)cc1	11.9
O=C(O)Cc1ccc(C(F)F)cc1	5.2
O=C(O)Cc1cccc(C(F)F)c1	5.1
COC(=O)c1ccc(C(F)F)cc1	13.7
O=C(O)[C@H](c1ccccc1)C(F)F	5.1
CC(=O)Oc1ccc(C(F)F)cc1	13.9
O=C(O)c1cccc(CC(F)F)c1	0.0

**C11H12N2O3 (±0.3 kcal/mol)**

isomer	ΔH relative to the lowest isomer listed (kcal/mol)
Cc1ccc(CC(=O)O/N=C/C(N)=O)cc1	0.0
Cc1ccc(CC(=O)O/N=C\C(N)=O)cc1	2.3

**C3H4N2O (±0.3 kcal/mol)**

isomer	ΔH relative to the lowest isomer listed (kcal/mol)
N#C[C@H]1O[C@H]1N	12.6
C/C(C#N)=N\O	21.5
N#CC(=N)CO	0.0

**C8H13NO2S (±0.2 kcal/mol)**

isomer	ΔH relative to the lowest isomer listed (kcal/mol)
C=C[C@H](S/C=C\C(C)C)[N+](=O)[O-]	0.0
C=C[C@H](S/C=C/C(C)C)[N+](=O)[O-]	0.0

**C10H14S (±0.2 kcal/mol)**

isomer	ΔH relative to the lowest isomer listed (kcal/mol)
C=CC[C@@H]1C=C[C@H](SC)C=C1	0.0
C=CC[C@@H]1C=C[C@@H](SC)C=C1	0.0

**C9H9NS (±0.5 kcal/mol)**

isomer	ΔH relative to the lowest isomer listed (kcal/mol)
C#Cc1cc(N)ccc1SC	39.5
CSc1cc2ccccc2[nH]1	0.5
CSC=C=Cc1ccncc1	42.4
Cc1ccc2c(C)snc2c1	0.0